## Computed electron affinities of radicals (gas phase, 298.15 K, machine-learned potential, ±2 kJ/mol)

{"radical": "c1ccc(CCC2CC[N]C2)cc1", "anion": "c1ccc(CCC2CC[N-]C2)cc1", "electron_affinity_kj_per_mol": 71}
{"radical": "C1=N[N]C(CCCc2ccccn2)=N1", "anion": "c1ccc(CCCc2ncn[n-]2)nc1", "electron_affinity_kj_per_mol": 333}
{"radical": "C1=Nc2ccc3ccc(CCc4ccccc4)cc3c2[N]1", "anion": "c1ccc(CCc2ccc3ccc4nc[n-]c4c3c2)cc1", "electron_affinity_kj_per_mol": 297}